# Calculated bonds broken and formed (gas phase, 298.15 K, bond dissociation enthalpies in kcal/mol, from a machine-learned potential, ±0.6 kcal/mol)

O=C(O)C1CCC(=O)C(CO)C1 + water, O -> O=C1CCC(O)CC1CO + formic acid, O=CO
Broken: C-C in O=C(O)C1CCC(=O)C(CO)C1 91.6, O-H in water, O 118.6
Formed: C-O in O=C1CCC(O)CC1CO 96.1, C-H in formic acid, O=CO 98.4
ΔH = 210.2 - 194.5 = 15.7 kcal/mol